# Reaction thermochemistry (calculated, isolated molecules, 298.15 K, machine-learned potential, ±3 kJ/mol)

reaction: reaction enthalpy (kJ/mol)
- NC(=O)C=CCc1ccccc1 + Br ⇌ NC(=O)CC(Br)Cc1ccccc1: -69.8
- NC(=O)C=CCc1ccccc1 + Cl ⇌ NC(=O)C(Cl)CCc1ccccc1: -56.6
- COC(=O)CC(C)(C)Br + C ⇌ CC(C)Br + CCC(=O)OC: 17.5
- COC(=O)CC(C)(C)Br + N ⇌ COC(=O)CC(C)(C)N + Br: 13.3
- CC1=NNCC1 + [H][H] ⇌ CC1CCNN1: -34.7
- CC1=NNCC1 + ClCl ⇌ CC1=NNC(Cl)C1 + Cl: -144.8